**Bond dissociation enthalpy by substituent, computed (gas phase, 298.15 K, from a machine-learned potential, ±0.02 eV)**

{"substituent": "4-aminophenyl", "molecule": "Nc1ccc(C2=CC2)cc1", "product": "Nc1ccc(C2=C[CH]2)cc1 + [H]", "bond_dissociation_enthalpy_ev": 4.271}
{"substituent": "carboxymethyl", "molecule": "O=C(O)CC1=CC1", "product": "O=C(O)CC1=C[CH]1 + [H]", "bond_dissociation_enthalpy_ev": 4.310}
{"substituent": "2-thienyl", "molecule": "C1=C(c2cccs2)C1", "product": "[CH]1C=C1c1cccs1 + [H]", "bond_dissociation_enthalpy_ev": 4.273}
{"substituent": "amino", "molecule": "NC1=CC1", "product": "NC1=C[CH]1 + [H]", "bond_dissociation_enthalpy_ev": 4.122}
{"substituent": "dimethylamino", "molecule": "CN(C)C1=CC1", "product": "CN(C)C1=C[CH]1 + [H]", "bond_dissociation_enthalpy_ev": 4.081}

{"substituent": "nitro", "molecule": "NC1CCN([N+](=O)[O-])C1", "product": "NC1[CH]CN([N+](=O)[O-])C1 + [H]", "bond_dissociation_enthalpy_ev": 4.306}
{"substituent": "acetyl", "molecule": "CC(=O)N1CCC(N)C1", "product": "CC(=O)N1C[CH]C(N)C1 + [H]", "bond_dissociation_enthalpy_ev": 4.332}
{"substituent": "dimethylamino", "molecule": "CN(C)N1CCC(N)C1", "product": "CN(C)N1C[CH]C(N)C1 + [H]", "bond_dissociation_enthalpy_ev": 4.272}
{"substituent": "vinyl", "molecule": "C=CN1CCC(N)C1", "product": "C=CN1C[CH]C(N)C1 + [H]", "bond_dissociation_enthalpy_ev": 4.239}
{"substituent": "hydroxy", "molecule": "NC1CCN(O)C1", "product": "NC1[CH]CN(O)C1 + [H]", "bond_dissociation_enthalpy_ev": 4.248}

{"substituent": "methyl", "molecule": "CCOc1cccc(F)c1", "product": "CCOc1[c]c(F)ccc1 + [H]", "bond_dissociation_enthalpy_ev": 5.003}
{"substituent": "benzyl", "molecule": "Fc1cccc(OCCc2ccccc2)c1", "product": "Fc1[c]c(OCCc2ccccc2)ccc1 + [H]", "bond_dissociation_enthalpy_ev": 5.008}
{"substituent": "fluoro", "molecule": "FCOc1cccc(F)c1", "product": "FCOc1[c]c(F)ccc1 + [H]", "bond_dissociation_enthalpy_ev": 5.042}
{"substituent": "bromo", "molecule": "Fc1cccc(OCBr)c1", "product": "Fc1[c]c(OCBr)ccc1 + [H]", "bond_dissociation_enthalpy_ev": 5.014}
{"substituent": "ethyl", "molecule": "CCCOc1cccc(F)c1", "product": "CCCOc1[c]c(F)ccc1 + [H]", "bond_dissociation_enthalpy_ev": 5.004}